**Heats of reaction, calculated (isolated molecules, 298.15 K, from a machine-learned potential, ±0.03 eV)**

reaction: type; reaction enthalpy (eV); ΔG (eV)
O=CC1CC(F)CO1 + chlorine, ClCl → O=CC1OCC(F)C1Cl + hydrogen chloride, Cl: chlorination of a saturated carbon; -1.196; -1.166
O=CC1CC(F)CO1 + water, O → OC(O)C1CC(F)CO1: hydration of the carbonyl group; -0.449; 0.076
O=CC1CC(F)CO1 + hydrogen, [H][H] → OCC1CC(F)CO1: hydrogenation of the C=O bond; -0.912; -0.519
O=CC1CC(F)CO1 + hydrogen peroxide, OO → O=C(O)C1CC(F)CO1 + water, O: oxidation of the C(=O)-H group with hydrogen peroxide; -3.810; -3.721
O=CC1CC(F)CO1 + chlorine, ClCl → O=CC1CC(F)(Cl)CO1 + hydrogen chloride, Cl: chlorination of a saturated carbon; -1.288; -1.257
O=CC1CC(F)CO1 + methanol, CO → COC(O)C1CC(F)CO1: addition of methanol to the carbonyl group; -0.650; -0.065
O=CC1CC(F)CO1 + methylamine, CN → CN=CC1CC(F)CO1 + water, O: imine formation with methylamine; -0.242; -0.195
O=CC1CC(F)CO1 + hydroxylamine, NO → ON=CC1CC(F)CO1 + water, O: oxime formation; -0.576; -0.510